# Tautomers (computed, gas phase, 298.15 K, from a machine-learned potential, ±4 kJ/mol)

| tautomer A | tautomer B | ΔH (A to B) (kJ/mol) | ΔG (A to B) (kJ/mol) | B at equilibrium (%) |
| --- | --- | --- | --- | --- |
| OC(=Nc1ccccn1)Nc1cnc2ccccc2c1 | O=C(Nc1cnc2ccccc2c1)Nc1ccccn1 | -38.2 | -39.5 | >99 |
| O=C(N=c1cccc[nH]1)Nc1cnc2ccccc2c1 | O=C(Nc1cnc2ccccc2c1)Nc1ccccn1 | -24.7 | -25.9 | >99 |
| OC(=Nc1cnc2ccccc2c1)N=c1cccc[nH]1 | O=C(Nc1cnc2ccccc2c1)Nc1ccccn1 | -82.0 | -83.8 | >99 |
| OC(=Nc1cnc2ccccc2c1)Nc1ccccn1 | O=C(Nc1cnc2ccccc2c1)Nc1ccccn1 | -59.9 | -60.7 | >99 |
| OC(=CS)OCOc1ccccc1 | O=C(CS)OCOc1ccccc1 | -81.9 | -82.9 | >99 |
| OC(C=S)OCOc1ccccc1 | O=C(CS)OCOc1ccccc1 | -103.1 | -104.3 | >99 |
| CC=C(O)Oc1ccccc1 | CCC(=O)Oc1ccccc1 | -100.5 | -100.7 | >99 |